**Calculated proton affinities (isolated molecules, 298.15 K, ±0.5 kcal/mol)**

**Fc1ncccc1Cl**

| ion formed | atom | proton affinity (kcal/mol) |
| --- | --- | --- |
| Fc1[nH+]cccc1Cl | N | 206.7 |

**CC(=O)C1CCCC(C(N)=O)C1**

| ion formed | atom | proton affinity (kcal/mol) |
| --- | --- | --- |
| CC(=[OH+])C1CCCC(C(N)=O)C1 | O | 206.2 |

**COc1cncnc1C(=O)Cc1ccccc1**

| ion formed | atom | proton affinity (kcal/mol) |
| --- | --- | --- |
| COc1cnc[nH+]c1C(=O)Cc1ccccc1 | N | 222.7 |
| COc1c[nH+]cnc1C(=O)Cc1ccccc1 | N | 217.2 |
| COc1cncnc1C(=[OH+])Cc1ccccc1 | O | 213.0 |

**CC1CCCC(c2ccccc2)O1**

| ion formed | atom | proton affinity (kcal/mol) |
| --- | --- | --- |
| CC1CCCC(c2ccccc2)[OH+]1 | O | 207.1 |

**COC1CC(C(N)=O)CO1**

| ion formed | atom | proton affinity (kcal/mol) |
| --- | --- | --- |
| COC1CC(C(N)=[OH+])CO1 | O | 222.2 |